Bond strengths, calculated (gas phase, 298.15 K, machine-learned potential, ±0.5 kcal/mol)

NCCOS(=O)(=O)O

bond	radicals formed	bond dissociation enthalpy (kcal/mol)
O-H	NCCOS([O])(=O)=O + hydrogen atom ([H])	108.7
N-H	[NH]CCOS(=O)(=O)O + hydrogen atom ([H])	104.5
C-H	NC[CH]OS(=O)(=O)O + hydrogen atom ([H])	100.3
C-O	[CH2]CN + [O]S(=O)(=O)O	99.1
O-S	NCCO[S](=O)=O + hydroxyl radical ([OH])	99.0
C-N	amino radical ([NH2]) + [CH2]COS(=O)(=O)O	94.7
C-H	N[CH]COS(=O)(=O)O + hydrogen atom ([H])	93.7
C-C	[CH2]N + [CH2]OS(=O)(=O)O	93.0
O-S	NCC[O] + O=[S](=O)O	92.3

COCCCCC(C)=O

bond	radicals formed	bond dissociation enthalpy (kcal/mol)
C-H	COC[CH]CCC(C)=O + hydrogen atom ([H])	100.2
C-H	COCC[CH]CC(C)=O + hydrogen atom ([H])	99.1
C-H	[CH2]C(=O)CCCCOC + hydrogen atom ([H])	96.4
C-H	[CH2]OCCCCC(C)=O + hydrogen atom ([H])	96.1
C-H	CO[CH]CCCC(C)=O + hydrogen atom ([H])	93.8
C-H	COCCC[CH]C(C)=O + hydrogen atom ([H])	91.8
C-C	[CH2]COC + [CH2]CC(C)=O	90.3
C-C	[CH2]OC + [CH2]CCC(C)=O	87.0
C-O	methoxy radical (C[O]) + [CH2]CCCC(C)=O	86.2
C-C	[CH2]CCOC + [CH2]C(C)=O	84.5
C-C	COCCCC[C]=O + methyl radical ([CH3])	84.2
C-C	[CH2]CCCOC + acetyl radical (C[C]=O)	84.1
C-O	methyl radical ([CH3]) + CC(=O)CCCC[O]	83.5